Electron affinities of radicals, computed (isolated molecules, 298.15 K, ±2 kJ/mol)

radical: anion | electron affinity (kJ/mol)
[CH2]C(=O)NC=C(CCO)C1CC1: [CH2-]C(=O)NC=C(CCO)C1CC1 | 192.1
CC(=O)[N]C=C(CCO)C1CC1: CC(=O)[N-]C=C(CCO)C1CC1 | 264.5